# Calculated conformers (gas phase, atoms numbered as in the SMILES, hydrogens last, machine-learned potential, ±0.4 kJ/mol)

## C[Si](C)(C)CO/C=C/S(C)(=O)=O

conformer  shape                                                                     energy above the lowest (kJ/mol)
1          C1-Si2-C5-O6 60°; Si2-C5-O6-C7 178°; C5-O6-C7-C8 0°; C7-C8-S9-C10 -110°   0.0
2          C1-Si2-C5-O6 62°; Si2-C5-O6-C7 90°; C5-O6-C7-C8 1°; C7-C8-S9-C10 -110°    5.4
3          C1-Si2-C5-O6 51°; Si2-C5-O6-C7 90°; C5-O6-C7-C8 0°; C7-C8-S9-C10 109°     6.0
4          C1-Si2-C5-O6 61°; Si2-C5-O6-C7 88°; C5-O6-C7-C8 -172°; C7-C8-S9-C10 110°  8.9

## OC/C=C/[C@@H]1C[C@H]1CCl

conformer  shape                                                                     energy above the lowest (kJ/mol)
1          H10-O1-C2-C3 -56°; O1-C2-C3-C4 120°; C3-C4-C5-C6 -18°; C6-C7-C8-Cl9 150°  0.0
2          H10-O1-C2-C3 -61°; O1-C2-C3-C4 -6°; C3-C4-C5-C6 33°; C6-C7-C8-Cl9 152°    6.0
3          H10-O1-C2-C3 -180°; O1-C2-C3-C4 1°; C3-C4-C5-C6 31°; C6-C7-C8-Cl9 -82°    7.7
4          H10-O1-C2-C3 170°; O1-C2-C3-C4 123°; C3-C4-C5-C6 36°; C6-C7-C8-Cl9 -82°   8.2
5          H10-O1-C2-C3 -177°; O1-C2-C3-C4 2°; C3-C4-C5-C6 39°; C6-C7-C8-Cl9 152°    8.8

## OC/C=C\[C@@H]1C[C@@H]1CCl

conformer  shape                                                                      energy above the lowest (kJ/mol)
1          H10-O1-C2-C3 -65°; O1-C2-C3-C4 -6°; C3-C4-C5-C6 167°; C6-C7-C8-Cl9 -155°   0.0
2          H10-O1-C2-C3 -56°; O1-C2-C3-C4 125°; C3-C4-C5-C6 165°; C6-C7-C8-Cl9 -154°  4.6
3          H10-O1-C2-C3 -56°; O1-C2-C3-C4 128°; C3-C4-C5-C6 -61°; C6-C7-C8-Cl9 -154°  6.6
4          H10-O1-C2-C3 169°; O1-C2-C3-C4 103°; C3-C4-C5-C6 -43°; C6-C7-C8-Cl9 -154°  6.9
5          H10-O1-C2-C3 57°; O1-C2-C3-C4 -130°; C3-C4-C5-C6 -49°; C6-C7-C8-Cl9 -154°  7.1

## N#CC[C@@H]1O[C@@H]1N

conformer  shape                                energy above the lowest (kJ/mol)
1          C2-C3-C4-O5 -82°; O5-C6-N7-H12 90°   0.0
2          C2-C3-C4-O5 156°; O5-C6-N7-H12 94°   1.1
3          C2-C3-C4-O5 158°; O5-C6-N7-H12 -68°  6.8

13
N#CC[C@@H]1O[C@@H]1N conformer 1, 0.0 kJ/mol
N -2.0678 2.0891 -1.9914
C -1.5241 1.1881 -1.5141
C -0.8501 0.0483 -0.8901
C -0.4392 0.3603 0.5274
O 0.7894 1.0789 0.7003
C 0.7056 -0.2877 1.1521
N 1.4647 -1.2934 0.5177
H -1.5334 -0.8016 -0.8936
H 0.0131 -0.2128 -1.4982
H -1.2496 0.7102 1.1579
H 0.7061 -0.3863 2.2298
H 2.3655 -1.3976 0.9614
H 1.6197 -1.0955 -0.4594

13
N#CC[C@@H]1O[C@@H]1N conformer 2, 1.1 kJ/mol
N 0.0540 -2.6205 -1.5237
C -0.2488 -1.9747 -0.6139
C -0.5921 -1.1148 0.5188
C 0.5265 -0.1388 0.7973
O 0.1327 1.0542 1.4649
C 0.5737 1.1485 0.1081
N -0.4328 1.4462 -0.8513
H -1.4959 -0.5585 0.2838
H -0.7783 -1.7337 1.3954
H 1.4544 -0.5745 1.1494
H 1.5341 1.6472 0.0273
H -0.4887 2.4388 -1.0281
H -0.2387 0.9804 -1.7281

13
N#CC[C@@H]1O[C@@H]1N conformer 3, 6.8 kJ/mol
N 1.4522 -2.5684 -0.7831
C 1.1412 -1.7424 -0.0369
C 0.7406 -0.6688 0.8733
C 0.6725 0.6530 0.1484
O -0.1503 1.6455 0.7735
C -0.5630 1.1199 -0.4859
N -1.7962 0.4276 -0.5111
H -0.2234 -0.9120 1.3168
H 1.4600 -0.6092 1.6893
H 1.6267 1.0173 -0.2174
H -0.4737 1.8244 -1.3037
H -1.7876 -0.4448 -0.0053
H -2.0990 0.2579 -1.4579

## N#CC[C@@H]1O[C@H]1N

conformer  shape                                 energy above the lowest (kJ/mol)
1          C2-C3-C4-O5 167°; O5-C6-N7-H12 -81°   0.0
2          C2-C3-C4-O5 -80°; O5-C6-N7-H12 40°    1.4
3          C2-C3-C4-O5 164°; O5-C6-N7-H12 -180°  10.1

13
N#CC[C@@H]1O[C@H]1N conformer 1, 0.0 kJ/mol
N 2.8650 0.5878 1.6062
C 1.8244 0.9142 1.2242
C 0.5107 1.3033 0.7114
C 0.0573 0.3805 -0.3933
O -1.3215 0.5048 -0.7473
C -0.8455 -0.7305 -0.1483
N -0.7973 -1.9076 -0.9127
H -0.2148 1.2885 1.5231
H 0.5679 2.3245 0.3349
H 0.7369 0.3052 -1.2372
H -1.2218 -0.8816 0.8555
H -1.7010 -2.3542 -0.9677
H -0.4603 -1.7350 -1.8487

13
N#CC[C@@H]1O[C@H]1N conformer 2, 1.4 kJ/mol
N 0.2506 -3.5429 -0.7574
C -0.1996 -2.5528 -0.3673
C -0.7681 -1.2871 0.0993
C 0.0806 -0.1136 -0.3179
O 1.2396 0.1379 0.4821
C 0.1544 1.0949 0.4852
N 0.3289 2.3617 -0.1010
H -0.8470 -1.3144 1.1848
H -1.7715 -1.1870 -0.3156
H 0.2499 -0.0248 -1.3867
H -0.3770 1.1278 1.4282
H 0.8577 2.3039 -0.9596
H 0.8016 2.9964 0.5259

13
N#CC[C@@H]1O[C@H]1N conformer 3, 10.1 kJ/mol
N 0.4793 -2.9909 -1.2065
C 0.5916 -1.8430 -1.2812
C 0.7031 -0.3857 -1.3438
C -0.3036 0.2741 -0.4346
O -0.0391 1.6569 -0.1617
C 0.0485 0.7296 0.9116
N -0.8694 0.9384 1.9682
H 0.5508 -0.0618 -2.3733
H 1.7082 -0.0882 -1.0473
H -1.3450 0.0479 -0.6404
H 1.0573 0.5453 1.2659
H -0.7543 0.2487 2.6962
H -1.8270 0.9287 1.6469

## OC[SiH2]Cc1ccccc1

conformer  shape                                                                          energy above the lowest (kJ/mol)
1          H11-O1-C2-Si3 -178°; O1-C2-Si3-C4 -55°; C2-Si3-C4-C5 -57°; Si3-C4-C5-C6 91°    0.0
2          H11-O1-C2-Si3 63°; O1-C2-Si3-C4 -73°; C2-Si3-C4-C5 47°; Si3-C4-C5-C6 80°       2.0
3          H11-O1-C2-Si3 65°; O1-C2-Si3-C4 57°; C2-Si3-C4-C5 59°; Si3-C4-C5-C6 89°        2.7
4          H11-O1-C2-Si3 -178°; O1-C2-Si3-C4 -55°; C2-Si3-C4-C5 -180°; Si3-C4-C5-C6 -88°  4.9
5          H11-O1-C2-Si3 175°; O1-C2-Si3-C4 175°; C2-Si3-C4-C5 53°; Si3-C4-C5-C6 81°      6.1